Proton affinities of O=C(O)C(=O)C=CCO, calculated (isolated molecules, 298.15 K, ±2 kJ/mol)

{"ion_formed": "O=C(O)C(=[OH+])C=CCO", "atom": "O", "proton_affinity_kj_per_mol": 828.4}
{"ion_formed": "O=C(C=CCO)C(O)=[OH+]", "atom": "O", "proton_affinity_kj_per_mol": 801.7}
{"ion_formed": "O=C([OH2+])C(=O)C=CCO", "atom": "O", "proton_affinity_kj_per_mol": 729.3}